# Torsional profiles, computed (gas phase, the rest relaxed at each angle, atoms numbered as in the SMILES, hydrogens last, ±0.4 kJ/mol)

## C=CC(=C)F

C1-C2-C3-C4 angle (degrees): relative energy (kJ/mol)
0: 12.7
30: 11.8
60: 16.2
90: 25.9
120: 24.1
150: 7.2
180: 0.0
210: 7.2
240: 24.1
270: 25.9
300: 16.2
330: 11.8

## CC(C)[C@@H]1C=CCCC1

C1-C2-C4-C5 angle (degrees): relative energy (kJ/mol)
0: 32.3
30: 14.3
60: 0.0
90: 7.4
120: 19.3
150: 7.5
180: 2.0
210: 9.4
240: 17.7
270: 5.5
300: 2.3
330: 16.1

## O=[N+]([O-])CF

O1-N2-C4-F5 angle (degrees): relative energy (kJ/mol)
0: 0.0
30: 2.5
60: 8.0
90: 10.5
120: 8.1
150: 3.0
180: 0.0
210: 3.0
240: 8.1
270: 10.5
300: 8.0
330: 2.5